Electron affinities of radicals, computed (isolated molecules, 298.15 K, from a machine-learned potential, ±2 kJ/mol)

radical                              anion                                 electron affinity (kJ/mol)
N[C](C(=O)NCF)C1CC1                  N[C-](C(=O)NCF)C1CC1                  111.7
CN(C)c1cccc(NC[NH])c1                CN(C)c1cccc(NC[NH-])c1                130.1
N[C](C1CCCCCCN1)S(N)(=O)=O           N[C-](C1CCCCCCN1)S(N)(=O)=O           143.1
CN(C)c1cccc([N]CN)c1                 CN(C)c1cccc([N-]CN)c1                 167.0
C[Si](C)(C)C(Cc1ccc([NH])cc1)C(=O)O  C[Si](C)(C)C(Cc1ccc([NH-])cc1)C(=O)O  174.8
[NH]C(C(=O)NCF)C1CC1                 [NH-]C(C(=O)NCF)C1CC1                 184.1
O=C([CH]F)CF                         O=C([CH-]F)CF                         200.8
[CH2]C(=O)Nc1nc(C)c[nH]1             [CH2-]C(=O)Nc1nc(C)c[nH]1             210.3
C[Si](C)(C)[C](Cc1ccc(N)cc1)C(=O)O   C[Si](C)(C)[C-](Cc1ccc(N)cc1)C(=O)O   213.4
CC(C)(C)CCc1cccc([O])c1              CC(C)(C)CCc1cccc([O-])c1              219.1
CC(=O)NC1=NC(C)=C[N]1                CC(=O)Nc1nc(C)c[n-]1                  241.6
CSC(O)[S]                            CSC(O)[S-]                            250.7
[O]CCNC(=O)OC[N+](=O)[O-]            O=C(NCC[O-])OC[N+](=O)[O-]            270.4
CSC([O])S                            CSC([O-])S                            298.9
NC(C(=O)[N]CF)C1CC1                  NC(C(=O)[N-]CF)C1CC1                  315.7
C[Si](C)(C)C(Cc1ccc(N)cc1)C([O])=O   C[Si](C)(C)C(Cc1ccc(N)cc1)C(=O)[O-]   344.9
[NH]S(=O)(=O)C(N)C1CCCCCCN1          [NH-]S(=O)(=O)C(N)C1CCCCCCN1          346.2
O=C([N]CCO)OC[N+](=O)[O-]            O=C([N-]CCO)OC[N+](=O)[O-]            350.2